## Computed conformers of CS(=O)(=O)[C@H]1CCCCC[C@H]2NCCC[C@@H]21 (gas phase, atoms numbered as in the SMILES, hydrogens last, ±0.1 kcal/mol)

conformer: shape | ΔE (kcal/mol)
1: C1-S2-C5-C6 169°; C10 on C11 equatorial; C5 on C16 equatorial | 0.00
2: C1-S2-C5-C6 -62°; C10 on C11 equatorial; C5 on C16 equatorial | 1.20
3: C1-S2-C5-C6 58°; C10 on C11 equatorial; C5 on C16 equatorial | 1.85
4: C1-S2-C5-C6 46° | 2.28